# Stick-man of single atoms of O, O19, computed

Start (Å):
O 1.27 -0.02 0.04
O 0.56 0.98 -0.02
O -0.61 1.12 0.02
O -1.21 0.07 0.04
O -0.66 -1.12 0.06
O 0.69 -1.04 -0.07
O 0.02 -2.50 0.07
O -0.00 -3.71 0.01
O -0.09 -5.06 -0.05
O -2.96 -0.90 -0.04
O -1.72 -1.56 -0.06
O 1.62 -2.01 -0.10
O 2.90 -1.69 0.04
O -1.94 -8.23 0.01
O -1.46 -7.32 0.09
O -0.81 -6.38 0.06
O 0.85 -6.36 0.02
O 1.51 -7.28 -0.02
O 2.03 -8.30 0.03

Relaxed: 3 O3 and 5 O2
Energy released: 5536 kJ/mol, ±2%